**Conformers (calculated, isolated molecules, atoms numbered as in the SMILES, hydrogens last, machine-learned potential, ±0.004 eV)**

CS[C@H](/C=N/O)O[C@@H](N)n1nnnc1OCCO:

conformer: shape | ΔE (eV)
1: C1-S2-C3-C4 -81°; S2-C3-C4-N5 -137°; C4-N5-O6-H24 175°; S2-C3-O7-C8 -97°; C3-O7-C8-N9 171°; hydrogen bond O6-H···O18 2.13 Å; hydrogen bond O18-H···N5 2.00 Å | 0.000
2: C1-S2-C3-C4 -166°; S2-C3-C4-N5 -126°; C4-N5-O6-H24 180°; S2-C3-O7-C8 59°; C3-O7-C8-N9 143°; hydrogen bond O18-H···N13 1.93 Å | 0.032
3: C1-S2-C3-C4 66°; S2-C3-C4-N5 127°; C4-N5-O6-H24 177°; S2-C3-O7-C8 -157°; C3-O7-C8-N9 84°; hydrogen bond O18-H···O6 1.95 Å | 0.032
4: C1-S2-C3-C4 62°; S2-C3-C4-N5 131°; C4-N5-O6-H24 -166°; S2-C3-O7-C8 -177°; C3-O7-C8-N9 153°; hydrogen bond O6-H···O18 1.87 Å | 0.078
5: C1-S2-C3-C4 62°; S2-C3-C4-N5 112°; C4-N5-O6-H24 -180°; S2-C3-O7-C8 -62°; C3-O7-C8-N9 -23° | 0.222

C=C(C)[C@H]1C=CCC[C@H]1[S@](C)=O:

1: C1-C2-C4-C5 -39°; C8-C9-S10-C11 -68° | 0.000
2: C1-C2-C4-C5 107°; C8-C9-S10-C11 177° | 0.048
3: C1-C2-C4-C5 -17°; C8-C9-S10-C11 -46° | 0.076
4: C1-C2-C4-C5 -14°; C8-C9-S10-C11 70° | 0.104
5: C1-C2-C4-C5 -33°; C8-C9-S10-C11 -178° | 0.120

ClCCC[C@H](Cl)c1cccs1:

1: Cl1-C2-C3-C4 -57°; C2-C3-C4-C5 -50°; C3-C4-C5-Cl6 -57°; C4-C5-C7-C8 -122° | 0.000
2: Cl1-C2-C3-C4 56°; C2-C3-C4-C5 54°; C3-C4-C5-Cl6 -180°; C4-C5-C7-C8 -127° | 0.012
3: Cl1-C2-C3-C4 -65°; C2-C3-C4-C5 179°; C3-C4-C5-Cl6 -175°; C4-C5-C7-C8 -126° | 0.016
4: Cl1-C2-C3-C4 -178°; C2-C3-C4-C5 180°; C3-C4-C5-Cl6 -175°; C4-C5-C7-C8 -124° | 0.031
5: Cl1-C2-C3-C4 -65°; C2-C3-C4-C5 -175°; C3-C4-C5-Cl6 -63°; C4-C5-C7-C8 -126° | 0.042

C=Cc1ccncc1Cc1ccccc1:

1: C1-C2-C3-C4 -30°; C7-C8-C9-C10 -108°; C8-C9-C10-C11 -145° | 0.000
2: C1-C2-C3-C4 -28°; C7-C8-C9-C10 112°; C8-C9-C10-C11 136° | 0.013
3: C1-C2-C3-C4 -28°; C7-C8-C9-C10 84°; C8-C9-C10-C11 -125° | 0.063
4: C1-C2-C3-C4 30°; C7-C8-C9-C10 -85°; C8-C9-C10-C11 -78° | 0.065

CC(=O)Oc1cncc(C(C)=O)c1:

1: C1-C2-O4-C5 179°; C2-O4-C5-C6 61°; C8-C9-C10-C11 -1° | 0.000
2: C1-C2-O4-C5 179°; C2-O4-C5-C6 -65°; C8-C9-C10-C11 2° | 0.001
3: C1-C2-O4-C5 179°; C2-O4-C5-C6 -131°; C8-C9-C10-C11 177° | 0.018
4: C1-C2-O4-C5 -179°; C2-O4-C5-C6 -61°; C8-C9-C10-C11 180° | 0.047
5: C1-C2-O4-C5 -179°; C2-O4-C5-C6 84°; C8-C9-C10-C11 -178° | 0.048

C[C@H]1N[C@H]2CCOC[C@H](O/C=C/n3ncnn3)C[C@H]2S1:

1: C8-C9-O10-C11 163°; C9-O10-C11-C12 157°; C11-C12-N13-N14 0° | 0.000
2: C8-C9-O10-C11 155°; C9-O10-C11-C12 -2°; C11-C12-N13-N14 176° | 0.032
3: C8-C9-O10-C11 157°; C9-O10-C11-C12 -1°; C11-C12-N13-N14 2° | 0.075
4: C8-C9-O10-C11 157°; C9-O10-C11-C12 -2°; C11-C12-N13-N14 0° | 0.076
5: C8-C9-O10-C11 158°; C9-O10-C11-C12 -1°; C11-C12-N13-N14 -177° | 0.109